Calculated enthalpies of isomers (gas phase, 298.15 K, ±0.5 kcal/mol)

C8H17O3P

isomer: ΔH relative to the lowest isomer listed (kcal/mol)
CC(C)(C)C/C=C/CP(=O)(O)O: 0.0
CCC/C=C/CP(=O)(OC)OC: 28.5
C=CCCCCP(=O)(OC)OC: 31.0
COP(=O)(CCCC1CC1)OC: 36.8
CC(=O)CCOCOCP(C)C: 91.9

C6H6N2O2

Cc1ncc(C(=O)O)cn1: 0.0
COC(=O)c1cncnc1: 15.8
CC(=O)c1ncc(O)cn1: 22.7